Computed bond dissociation enthalpy by substituent (gas phase, 298.15 K, machine-learned potential, ±0.5 kcal/mol)

substituent,molecule,product,bond dissociation enthalpy (kcal/mol)
vinyl,C=CCNC(=O)C(N)OC(C)=O,C=CC[N]C(=O)C(N)OC(C)=O + [H],110.8
isopropyl,CC(=O)OC(N)C(=O)NCC(C)C,CC(=O)OC(N)C(=O)[N]CC(C)C + [H],110.2
fluoro,CC(=O)OC(N)C(=O)NCF,CC(=O)OC(N)C(=O)[N]CF + [H],110.9
methylthio,CSCNC(=O)C(N)OC(C)=O,CSC[N]C(=O)C(N)OC(C)=O + [H],110.2
benzyl,CC(=O)OC(N)C(=O)NCCc1ccccc1,CC(=O)OC(N)C(=O)[N]CCc1ccccc1 + [H],111.9